Computed deprotonation enthalpies (gas phase, 298.15 K, ±1.9 kJ/mol)

O=C1C=CC=CC1:

ion formed,atom,deprotonation enthalpy (kJ/mol)
O=c1cccc[cH-]1,C,1385.8

CCNS(=O)(=O)CN:

ion formed,atom,deprotonation enthalpy (kJ/mol)
CC[N-]S(=O)(=O)CN,N,1441.1
CCNS(=O)(=O)[CH-]N,C,1553.1

O=CC1CNCOC1:

ion formed,atom,deprotonation enthalpy (kJ/mol)
O=C[C-]1CNCOC1,C,1493.9
O=CC1C[N-]COC1,N,1569.4